**Isomers of C5H8O2, computed (isolated molecules, 298.15 K, from a machine-learned potential, ±0.3 kcal/mol)**

isomer	ΔH relative to the lowest isomer listed (kcal/mol)
C=CCOC(C)=O	0.0
CO/C=C/CC=O	23.7
C=COCC(=C)O	28.0
C1O[C@@H]2CC[C@@H]2O1	25.1